## Proton affinities, calculated (gas phase, 298.15 K, from a machine-learned potential, ±2 kJ/mol)

### Cc1cncc(CN)c1

ion formed: atom; proton affinity (kJ/mol)
- Cc1c[nH+]cc(CN)c1: N; 968
- Cc1cncc(C[NH3+])c1: N; 909

### Cc1cncc(CO)c1

- Cc1c[nH+]cc(CO)c1: N; 961
- Cc1cncc(C[OH2+])c1: O; 785

### Cc1cncc(Cc2ccccc2)c1

- Cc1c[nH+]cc(Cc2ccccc2)c1: N; 967

### Cc1cncc(Cl)c1

- Cc1c[nH+]cc(Cl)c1: N; 920

### Cc1cncc(N(C)C)c1

- Cc1c[nH+]cc(N(C)C)c1: N; 985
- Cc1cncc([NH+](C)C)c1: N; 926

### Cc1cncc(N)c1

- Cc1c[nH+]cc(N)c1: N; 966
- Cc1cncc([NH3+])c1: N; 861

### Cc1cncc(S(C)(=O)=O)c1

- Cc1c[nH+]cc(S(C)(=O)=O)c1: N; 909
- Cc1cncc(S(C)(=O)=[OH+])c1: O; 814

### Cc1cncc(S)c1

- Cc1c[nH+]cc(S)c1: N; 937
- Cc1cncc([SH2+])c1: S; 772